Heats of reaction (calculated, gas phase, 298.15 K, ±3 kJ/mol)

reaction: reaction enthalpy (kJ/mol), Gibbs energy of reaction (kJ/mol)
CC(=O)OCC(=O)OCC(C)(C)C + C (methane) = CC(C)(C)C (neopentane) + COC(=O)COC(C)=O: 24, 18
CC(=O)OCC(=O)OCC(C)(C)C + ClCl (chlorine) = CC(C)(C)COC(=O)COC(=O)CCl + Cl (hydrogen chloride): -94, -92
CC(=O)OCC(=O)OCC(C)(C)C + O (water) = CC(=O)O (acetic acid) + CC(C)(C)COC(=O)CO: 7, -3
CC(=O)OCC(=O)OCC(C)(C)C + C (methane) = CC (ethane) + CC(=O)OCC(=O)OCC(C)C: 24, 17